Calculated proton affinities (isolated molecules, 298.15 K, ±0.02 eV):

**C=Cc1nnc(C#N)o1**

{"ion_formed": "C=Cc1[nH+]nc(C#N)o1", "atom": "N", "proton_affinity_ev": 8.591}
{"ion_formed": "C=Cc1n[nH+]c(C#N)o1", "atom": "N", "proton_affinity_ev": 8.413}
{"ion_formed": "C=Cc1nnc(C#[NH+])o1", "atom": "N", "proton_affinity_ev": 7.652}

**C=Cc1nnc(F)[nH]1**

{"ion_formed": "C=Cc1[nH]c(F)n[nH+]1", "atom": "N", "proton_affinity_ev": 9.395}
{"ion_formed": "C=Cc1n[nH+]c(F)[nH]1", "atom": "N", "proton_affinity_ev": 9.242}

**C=Cc1nnc(NN)s1**

{"ion_formed": "C=Cc1n[nH+]c(NN)s1", "atom": "N", "proton_affinity_ev": 9.847}
{"ion_formed": "C=Cc1[nH+]nc(NN)s1", "atom": "N", "proton_affinity_ev": 9.798}
{"ion_formed": "C=Cc1nnc(N[NH3+])s1", "atom": "N", "proton_affinity_ev": 8.948}
{"ion_formed": "C=Cc1nnc([NH2+]N)s1", "atom": "N", "proton_affinity_ev": 8.525}

**C=Cc1nnn(C)n1**

{"ion_formed": "C=Cc1nn(C)n[nH+]1", "atom": "N", "proton_affinity_ev": 9.185}
{"ion_formed": "C=Cc1nnn(C)[nH+]1", "atom": "N", "proton_affinity_ev": 8.563}
{"ion_formed": "C=Cc1n[nH+]n(C)n1", "atom": "N", "proton_affinity_ev": 8.503}